Bond strengths of C#CCOC(=O)c1cccc(C=C)c1, computed (gas phase, 298.15 K, from a machine-learned potential, ±0.03 eV)

bond,radicals formed,bond dissociation enthalpy (eV)
C-O,C#C[CH2] + C=Cc1cccc(C([O])=O)c1,3.237
C-H,C#C[CH]OC(=O)c1cccc(C=C)c1 + [H],3.786
C-O,C#CC[O] + C=Cc1cccc([C]=O)c1,4.360
C-H,C#CCOC(=O)c1cccc([C]=C)c1 + [H],4.495
C-C,C#CCO[C]=O + C=Cc1c[c]ccc1,4.695
C-H,[CH]=Cc1cccc(C(=O)OCC#C)c1 + [H],4.821
C-H,C#CCOC(=O)c1c[c]cc(C=C)c1 + [H],4.901
C-H,C#CCOC(=O)c1cc[c]c(C=C)c1 + [H],4.902
C-H,C#CCOC(=O)c1[c]c(C=C)ccc1 + [H],4.913
C-H,C#CCOC(=O)c1[c]ccc(C=C)c1 + [H],4.956
C-C,C#CCOC(=O)c1c[c]ccc1 + [CH]=C,5.037
C-C,[C]#C + [CH2]OC(=O)c1cccc(C=C)c1,5.244
C-H,[C]#CCOC(=O)c1cccc(C=C)c1 + [H],5.801